**Reaction thermochemistry, calculated (gas phase, 298.15 K, ±0.6 kcal/mol)**

reaction: type | reaction enthalpy (kcal/mol)
- NS(=O)(=O)c1cnoc1 + chlorine, ClCl -> NS(=O)(=O)c1conc1Cl + hydrogen chloride, Cl: chlorination of the aromatic ring | -25.0
- NS(=O)(=O)c1cnoc1 + nitric acid, O[N+](=O)[O-] -> NS(=O)(=O)c1conc1[N+](=O)[O-] + water, O: nitration of the aromatic ring with nitric acid | -19.4
- NS(=O)(=O)c1cnoc1 + nitric acid, O[N+](=O)[O-] -> NS(=O)(=O)c1cnoc1[N+](=O)[O-] + water, O: nitration of the aromatic ring with nitric acid | -17.6
- NS(=O)(=O)c1cnoc1 + chlorine, ClCl -> NS(=O)(=O)c1cnoc1Cl + hydrogen chloride, Cl: chlorination of the aromatic ring | -24.5
- CS(=O)(=O)c1ncno1 + chlorine, ClCl -> CS(=O)(=O)c1nc(Cl)no1 + hydrogen chloride, Cl: chlorination of the aromatic ring | -24.5
- CS(=O)(=O)c1ncno1 + nitric acid, O[N+](=O)[O-] -> CS(=O)(=O)c1nc([N+](=O)[O-])no1 + water, O: nitration of the aromatic ring with nitric acid | -15.4
- CS(=O)(=O)c1ncno1 + chlorine, ClCl -> O=S(=O)(CCl)c1ncno1 + hydrogen chloride, Cl: chlorination of a saturated carbon | -21.2
- C=CCOC=CC(C)C + 1,3-butadiene, C=CC=C -> C=CCOC1CC=CCC1C(C)C: Diels-Alder reaction with 1,3-butadiene | -37.1
- C=CCOC=CC(C)C + bromine, BrBr -> C=CCOC(Br)C(Br)C(C)C: addition of bromine to the C=C bond | -28.6
- C=CCOC=CC(C)C + hydrogen chloride, Cl -> C=CCOC(Cl)CC(C)C: addition of hydrogen chloride to the C=C bond | -16.3
- C=CCOC=CC(C)C + hydrogen, [H][H] -> C=CCOCCC(C)C: hydrogenation of the C=C bond | -25.9